**Acidities (computed, isolated molecules, 298.15 K, from a machine-learned potential, ±0.6 kcal/mol)**

NCNS(=O)(=O)c1cccc(O)c1:

ion formed: atom; deprotonation enthalpy (kcal/mol)
- NCNS(=O)(=O)c1cccc([O-])c1: O; 334.3
- NC[N-]S(=O)(=O)c1cccc(O)c1: N; 339.3

C#Cc1cc(C(C)(C)C)nc(C=O)n1:

- [C-]#Cc1cc(C(C)(C)C)nc(C=O)n1: C; 356.4